## Binding of pairs of molecules, computed (isolated molecules, best geometry found, against the relaxed molecules far apart, ±0.1 kcal/mol)

{"pair": "O=C(C[SiH3])NO with CNC", "energy_gained_on_contact_kcal_per_mol": 10.9, "closest_contact": "H···N 1.71 Å"}
{"pair": "CCC[SiH3] with Nc1ccccc1", "energy_gained_on_contact_kcal_per_mol": 4.7, "closest_contact": "H···H 2.55 Å"}
{"pair": "Nc1ccno1 with CSC", "energy_gained_on_contact_kcal_per_mol": 7.2, "closest_contact": "H···S 2.46 Å"}

23
O=C(C[SiH3])NO and CNC, energy gained on contact 10.9 kcal/mol
O 0.079 -1.112 -0.445
C 0.394 -0.972 0.730
C 1.573 -1.686 1.336
Si 1.349 -3.550 1.197
N -0.250 -0.135 1.574
O -1.493 0.384 1.260
H 2.463 -1.409 0.770
H 1.738 -1.406 2.377
H 2.464 -4.204 1.911
H 0.077 -3.937 1.837
H 1.355 -3.972 -0.211
H -0.093 -0.178 2.565
H -1.333 0.938 0.441
C 0.305 2.314 -1.155
N -0.940 1.559 -1.106
C -1.993 2.178 -1.898
H 1.077 1.770 -0.616
H 0.162 3.280 -0.673
H 0.651 2.490 -2.180
H -0.760 0.613 -1.429
H -2.882 1.552 -1.876
H -1.698 2.336 -2.941
H -2.246 3.146 -1.468

19
Nc1ccno1 and CSC, energy gained on contact 7.2 kcal/mol
N -0.761 -1.299 -1.259
C -1.553 -0.386 -0.625
C -2.902 -0.205 -0.526
C -3.007 0.990 0.223
N -1.850 1.498 0.555
O -0.903 0.604 0.002
H -1.208 -2.179 -1.450
H 0.173 -1.386 -0.872
H -3.685 -0.820 -0.926
H -3.898 1.506 0.540
C 1.896 -0.299 1.729
S 2.378 -0.927 0.111
C 2.462 0.638 -0.776
H 2.676 0.345 2.128
H 1.772 -1.156 2.386
H 0.958 0.246 1.658
H 2.718 0.413 -1.808
H 1.499 1.143 -0.743
H 3.234 1.274 -0.348